## Conformers (computed, isolated molecules, atoms numbered as in the SMILES, hydrogens last, ±0.4 kJ/mol)

### C=CC/C(O)=N\O

| conformer | shape | ΔE (kJ/mol) |
| --- | --- | --- |
| 1 | C1-C2-C3-C4 117°; C2-C3-C4-O5 -96°; C3-C4-O5-H13 177°; C4-N6-O7-H14 177° | 0.00 |
| 2 | C1-C2-C3-C4 -120°; C2-C3-C4-O5 -70°; C3-C4-O5-H13 178°; C4-N6-O7-H14 180° | 0.84 |
| 3 | C1-C2-C3-C4 -116°; C2-C3-C4-O5 -73°; C3-C4-O5-H13 177°; C4-N6-O7-H14 179° | 0.86 |
| 4 | C1-C2-C3-C4 -5°; C2-C3-C4-O5 -90°; C3-C4-O5-H13 178°; C4-N6-O7-H14 178° | 1.69 |

14
C=CC/C(O)=N\O conformer 1, 0.00 kJ/mol
C -2.114 0.238 -1.096
C -1.170 0.446 -0.183
C -0.298 -0.644 0.375
C 1.136 -0.410 0.029
O 1.564 -1.070 -1.067
N 1.965 0.347 0.632
O 1.346 0.976 1.738
H -2.306 -0.752 -1.490
H -2.719 1.050 -1.472
H -0.985 1.442 0.199
H -0.594 -1.610 -0.030
H -0.383 -0.668 1.461
H 2.481 -0.811 -1.215
H 2.078 1.465 2.118

14
C=CC/C(O)=N\O conformer 2, 0.84 kJ/mol
C -0.680 0.666 -2.107
C -0.571 -0.348 -1.252
C -0.776 -0.204 0.230
C 0.455 -0.585 0.983
O 0.726 -1.910 0.950
N 1.262 0.165 1.622
O 0.867 1.519 1.562
H -0.527 0.522 -3.167
H -0.924 1.663 -1.767
H -0.317 -1.337 -1.611
H -1.575 -0.870 0.560
H -1.043 0.818 0.480
H 1.550 -2.042 1.433
H 1.552 1.943 2.082

14
C=CC/C(O)=N\O conformer 3, 0.86 kJ/mol
C -2.092 -0.839 0.359
C -1.382 0.271 0.173
C -0.206 0.351 -0.759
C 1.051 0.645 -0.010
O 1.132 1.917 0.444
N 2.016 -0.140 0.261
O 1.787 -1.435 -0.254
H -1.849 -1.753 -0.166
H -2.928 -0.862 1.043
H -1.630 1.173 0.718
H -0.352 1.162 -1.475
H -0.084 -0.582 -1.300
H 1.952 1.986 0.948
H 2.583 -1.894 0.017

14
C=CC/C(O)=N\O conformer 4, 1.69 kJ/mol
C -0.066 -0.595 -1.815
C -0.718 -1.096 -0.770
C -0.510 -0.693 0.666
C 0.613 0.266 0.854
O 1.815 -0.313 1.071
N 0.569 1.539 0.818
O -0.744 1.990 0.564
H 0.691 0.168 -1.700
H -0.284 -0.935 -2.817
H -1.476 -1.854 -0.926
H -0.298 -1.578 1.266
H -1.423 -0.239 1.049
H 2.462 0.398 1.149
H -0.632 2.942 0.590

### C=CC/C([SiH3])=N/O

| conformer | shape | ΔE (kJ/mol) |
| --- | --- | --- |
| 1 | C1-C2-C3-C4 -113°; C2-C3-C4-Si5 69°; C4-N6-O7-H16 179° | 0.00 |
| 2 | C1-C2-C3-C4 -17°; C2-C3-C4-Si5 -68°; C4-N6-O7-H16 -179° | 0.63 |
| 3 | C1-C2-C3-C4 -118°; C2-C3-C4-Si5 -64°; C4-N6-O7-H16 179° | 3.17 |

16
C=CC/C([SiH3])=N/O conformer 1, 0.00 kJ/mol
C -0.760 -1.469 2.035
C 0.223 -1.288 1.155
C 0.879 0.034 0.880
C 0.556 0.498 -0.518
Si -1.186 1.033 -1.015
N 1.524 0.468 -1.355
O 1.082 0.872 -2.629
H -1.213 -2.438 2.182
H -1.134 -0.648 2.632
H 0.574 -2.124 0.560
H 1.963 -0.050 0.972
H 0.526 0.771 1.603
H -1.156 2.386 -1.593
H -1.766 0.075 -1.970
H -1.995 1.050 0.219
H 1.882 0.828 -3.158

16
C=CC/C([SiH3])=N/O conformer 2, 0.63 kJ/mol
C -1.579 0.730 -1.277
C -1.354 -0.582 -1.229
C -0.565 -1.287 -0.159
C 0.292 -0.357 0.649
Si 1.787 0.522 -0.099
N -0.059 -0.187 1.869
O 0.811 0.719 2.506
H -2.163 1.163 -2.076
H -1.200 1.403 -0.520
H -1.768 -1.216 -2.004
H 0.072 -2.038 -0.633
H -1.242 -1.822 0.510
H 3.002 0.196 0.666
H 1.927 0.018 -1.478
H 1.576 1.979 -0.124
H 0.461 0.760 3.399

16
C=CC/C([SiH3])=N/O conformer 3, 3.17 kJ/mol
C 1.286 2.475 -0.042
C 0.992 1.297 0.505
C 1.133 -0.014 -0.214
C -0.194 -0.714 -0.365
Si -1.195 -1.338 1.110
N -0.613 -0.856 -1.566
O -1.862 -1.508 -1.573
H 1.167 3.395 0.511
H 1.653 2.544 -1.057
H 0.623 1.260 1.524
H 1.560 0.144 -1.204
H 1.808 -0.664 0.349
H -1.393 -2.793 1.017
H -2.489 -0.642 1.196
H -0.397 -1.036 2.316
H -2.077 -1.550 -2.508

### C=CC/C([SiH3])=N\O

| conformer | shape | ΔE (kJ/mol) |
| --- | --- | --- |
| 1 | C1-C2-C3-C4 10°; C2-C3-C4-Si5 93°; C4-N6-O7-H16 -179° | 0.00 |
| 2 | C1-C2-C3-C4 -114°; C2-C3-C4-Si5 -92°; C4-N6-O7-H16 180° | 1.36 |
| 3 | C1-C2-C3-C4 -115°; C2-C3-C4-Si5 -61°; C4-N6-O7-H16 -180° | 3.33 |

16
C=CC/C([SiH3])=N\O conformer 1, 0.00 kJ/mol
C 1.550 -1.404 -0.302
C 1.701 -0.086 -0.408
C 0.591 0.931 -0.381
C -0.740 0.362 0.029
Si -1.315 0.393 1.810
N -1.572 -0.181 -0.784
O -1.094 -0.186 -2.105
H 2.405 -2.062 -0.336
H 0.574 -1.858 -0.191
H 2.697 0.324 -0.531
H 0.500 1.389 -1.367
H 0.866 1.726 0.316
H -1.440 1.801 2.238
H -0.294 -0.254 2.656
H -2.606 -0.299 1.933
H -1.822 -0.596 -2.578

16
C=CC/C([SiH3])=N\O conformer 2, 1.36 kJ/mol
C 0.182 -0.944 -2.402
C -0.512 -0.354 -1.433
C 0.033 0.748 -0.567
C 0.165 0.287 0.866
Si -1.211 0.528 2.110
N 1.202 -0.307 1.334
O 2.207 -0.465 0.363
H -0.249 -1.737 -2.996
H 1.201 -0.651 -2.616
H -1.526 -0.678 -1.224
H 1.005 1.067 -0.940
H -0.644 1.605 -0.597
H -2.457 -0.034 1.549
H -1.420 1.976 2.309
H -0.873 -0.130 3.380
H 2.895 -0.912 0.861

16
C=CC/C([SiH3])=N\O conformer 3, 3.33 kJ/mol
C -1.496 -1.777 -1.133
C -1.157 -0.510 -0.905
C 0.259 -0.011 -0.931
C 0.699 0.470 0.432
Si -0.162 1.878 1.325
N 1.673 -0.022 1.106
O 2.319 -1.083 0.445
H -0.744 -2.523 -1.355
H -2.527 -2.097 -1.102
H -1.933 0.215 -0.678
H 0.925 -0.793 -1.285
H 0.332 0.835 -1.621
H -0.317 3.003 0.380
H 0.640 2.282 2.488
H -1.510 1.457 1.754
H 2.998 -1.323 1.079